Calculated effects of one substituent (isolated molecules, 298.15 K, ±2 kJ/mol)

Bond dissociation enthalpy

substituent      molecule              product                        bond dissociation enthalpy (kJ/mol)
tert-butyl       CC(C)(C)C(N)CCCl      CC(C)(C)C(N)[CH]CCl + [H]      409
H                NCCCCl                NC[CH]CCl + [H]                412
dimethylamino    CN(C)C(N)CCCl         CN(C)C(N)[CH]CCl + [H]         412
methoxymethyl    COCC(N)CCCl           COCC(N)[CH]CCl + [H]           413
benzyl           NC(CCCl)Cc1ccccc1     NC([CH]CCl)Cc1ccccc1 + [H]     414
4-methoxyphenyl  COc1ccc(C(N)CCCl)cc1  COc1ccc(C(N)[CH]CCl)cc1 + [H]  418

substituent    molecule                 product                          bond dissociation enthalpy (kJ/mol)
2-thienyl      COC(=O)NC(=O)Nc1cccs1    COC(=O)[N]C(=O)Nc1cccs1 + [H]    447
dimethylamino  COC(=O)NC(=O)NN(C)C      COC(=O)[N]C(=O)NN(C)C + [H]      484
acetoxy        COC(=O)NC(=O)NOC(C)=O    COC(=O)[N]C(=O)NOC(C)=O + [H]    487
benzyl         COC(=O)NC(=O)NCc1ccccc1  COC(=O)[N]C(=O)NCc1ccccc1 + [H]  488
fluoro         COC(=O)NC(=O)NF          COC(=O)[N]C(=O)NF + [H]          489
acetyl         COC(=O)NC(=O)NC(C)=O     COC(=O)[N]C(=O)NC(C)=O + [H]     491
oxiranyl       COC(=O)NC(=O)NC1CO1      COC(=O)[N]C(=O)NC1CO1 + [H]      491
H              COC(=O)NC(N)=O           COC(=O)[N]C(N)=O + [H]           491
fluoromethyl   COC(=O)NC(=O)NCF         COC(=O)[N]C(=O)NCF + [H]         493

Oxidation of the C(=O)-H group with hydrogen peroxide with OO

substituent     molecule                    product                            reaction enthalpy (kJ/mol)
4-fluorophenyl  O=CC(Cc1ccc(F)cc1)C(=O)O    O=C(O)C(Cc1ccc(F)cc1)C(=O)O + O    -368
propynyl        CC#CCC(C=O)C(=O)O           CC#CCC(C(=O)O)C(=O)O + O           -367
dihydroxyboryl  O=CC(CB(O)O)C(=O)O          O=C(O)C(CB(O)O)C(=O)O + O          -367
4-cyanophenyl   N#Cc1ccc(CC(C=O)C(=O)O)cc1  N#Cc1ccc(CC(C(=O)O)C(=O)O)cc1 + O  -365
propargyl       C#CCCC(C=O)C(=O)O           C#CCCC(C(=O)O)C(=O)O + O           -365
isopropyl       CC(C)CC(C=O)C(=O)O          CC(C)CC(C(=O)O)C(=O)O + O          -365
chloromethyl    O=CC(CCCl)C(=O)O            O=C(O)C(CCCl)C(=O)O + O            -363
H               CC(C=O)C(=O)O               CC(C(=O)O)C(=O)O + O               -363